Dissociation curves, calculated (isolated molecules, molecules kept rigid in the shapes that they have in contact, zero with the same shapes far apart, ±0.1 kcal/mol):

OCCO and CC(N)=O, H···O

distance (Å),interaction energy (kcal/mol)
1.41,-4.0
1.61,-10.2
1.81,-11.5
2.01,-10.8
2.21,-9.3
2.51,-7.0
2.81,-5.1
3.31,-2.9
3.81,-1.8
4.81,-0.7
5.81,-0.4
7.81,-0.1

OC[C@@H](Cl)CF and Cc1ccccc1, C···C

distance (Å),interaction energy (kcal/mol)
3.14,-3.0
3.34,-5.3
3.54,-5.8
3.74,-5.5
3.94,-4.8
4.24,-3.7
4.54,-2.8
5.04,-1.7
5.54,-1.1
6.54,-0.5
7.54,-0.2
9.54,-0.1

OC[C@@H]([SiH3])CBr and C=O, H···O

distance (Å),interaction energy (kcal/mol)
1.59,-1.5
1.79,-4.5
1.99,-5.2
2.19,-4.8
2.39,-4.2
2.69,-3.2
2.99,-2.4
3.49,-1.5
3.99,-1.0
4.99,-0.5
5.99,-0.3
7.99,-0.1

COCBr and ClC(Cl)Cl, O···Cl

distance (Å),interaction energy (kcal/mol)
3.04,-2.4
3.24,-4.1
3.44,-4.6
3.64,-4.3
3.84,-3.8
4.14,-2.9
4.44,-2.1
4.94,-1.2
5.44,-0.7
6.44,-0.2
7.44,-0.1
9.44,0.0

C=C=CC(C)C and C1CCOC1, C···O

distance (Å),interaction energy (kcal/mol)
2.91,-1.6
3.11,-3.5
3.31,-3.9
3.51,-3.7
3.71,-3.2
4.01,-2.4
4.31,-1.8
4.81,-1.1
5.31,-0.6
6.31,-0.3
7.31,-0.1
9.31,0.0

CN(C)C and CC#N, N···C

distance (Å),interaction energy (kcal/mol)
2.97,-2.4
3.17,-4.4
3.37,-4.9
3.57,-4.6
3.77,-4.1
4.07,-3.2
4.37,-2.4
4.87,-1.5
5.37,-1.0
6.37,-0.4
7.37,-0.2
9.37,-0.1